Molecules in contact, calculated (isolated molecules, best geometry found, against the relaxed molecules far apart, from a machine-learned potential, ±0.004 eV):

{"pair": "CCO with C=C", "binding_energy_ev": 0.119}
{"pair": "CON1CC1 with COC", "binding_energy_ev": 0.164}
{"pair": "N/N=C/Cl with CN(C)C", "binding_energy_ev": 0.304}
{"pair": "C/C=C/C=O with Cl", "binding_energy_ev": 0.305}